**Electron affinities of radicals, calculated (gas phase, 298.15 K, ±2 kJ/mol)**

radical: anion | electron affinity (kJ/mol)
- [NH]CCCBr: [NH-]CCCBr | 104.0
- CC(C)COC(=O)[CH]O: CC(C)COC(=O)[CH-]O | 122.0
- C(=Nc1ccc(C[N]c2ccccc2)cc1)n1cncn1: C(=Nc1ccc(C[N-]c2ccccc2)cc1)n1cncn1 | 195.2
- [O]N=CC1CC1B(O)O: [O-]N=CC1CC1B(O)O | 196.8
- [CH2]S(=O)(=O)c1ccc(N)s1: [CH2-]S(=O)(=O)c1ccc(N)s1 | 219.9
- CC(C)COC(=O)C[O]: CC(C)COC(=O)C[O-] | 230.1
- CS(=O)(=O)c1ccc([NH])s1: CS(=O)(=O)c1ccc([NH-])s1 | 242.1
- [O]B(O)C1CC1C=NO: [O-]B(O)C1CC1C=NO | 309.1
- [C]#Cc1cnccc1Cc1ccccc1: [C-]#Cc1cnccc1Cc1ccccc1 | 343.9